Enthalpies of isomers, calculated (gas phase, 298.15 K)

C9H13NO2 (±0.02 eV)

isomer: enthalpy above the lowest of these (eV)
CC(C)[C@@H]1COC(=O)[C@H]1CC#N: 0.091
COC(=O)[C@@H]1CCCC[C@H]1C#N: 0.000

C3H6BrNOSi (±0.007 eV)

O=C(CBr)/N=C/[SiH3]: 0.012
O=C(CBr)/N=C\[SiH3]: 0.000

C9H14OS2 (±0.01 eV)

CS[C@@H]1[C@H](C=O)SC[C@@]2(C)C[C@H]12: 1.254
CS[C@@H]1[C@H](C=O)SC[C@]2(C)C[C@@H]12: 1.017
CS[C@@H]1[C@@H](C=O)SC[C@@]2(C)C[C@@H]12: 0.005
CS[C@@H]1[C@H](C=O)SC[C@@]2(C)C[C@@H]12: 0.000

C6H11FO2S (±0.02 eV)

COCCC(=S)OCCF: 1.407
CS(=O)(=O)C[C@@H](F)C1CC1: 1.301
CS(=O)(=O)[C@@H]1CCC[C@H]1F: 0.366
CSCC(=O)O[C@@H](C)CF: 0.096
C[C@@H](CCF)OC(=O)CS: 0.000